**Bonds broken and formed, computed (gas phase, 298.15 K, bond dissociation enthalpies in kcal/mol, ±0.6 kcal/mol)**

O=C(O)N1CC(C(F)(F)F)CC1=O + water (O) → O=C(O)N1CC(O)CC1=O + fluoroform (FC(F)F); broken C-C in O=C(O)N1CC(C(F)(F)F)CC1=O 96.4, O-H in water (O) 118.6; formed C-O in O=C(O)N1CC(O)CC1=O 93.7, C-H in fluoroform (FC(F)F) 106.6; ΔH 215.0 - 200.3 = 14.7 kcal/mol

O=C(O)N1CC(C2CC2)CC1=O + hydrogen bromide (Br) → O=C(O)Br + O=C1CC(C2CC2)CN1; broken C-N in O=C(O)N1CC(C2CC2)CC1=O 107.2, Br-H in hydrogen bromide (Br) 87.2; formed C-Br in O=C(O)Br 68.8, N-H in O=C1CC(C2CC2)CN1 108.0; ΔH 194.4 - 176.8 = 17.6 kcal/mol

O=C(O)N1CC(CO)CC1=O + hydrogen chloride (Cl) → O=C(O)Cl + O=C1CC(CO)CN1; broken C-N in O=C(O)N1CC(CO)CC1=O 106.9, Cl-H in hydrogen chloride (Cl) 103.0; formed C-Cl in O=C(O)Cl 84.1, N-H in O=C1CC(CO)CN1 108.1; ΔH 209.9 - 192.2 = 17.7 kcal/mol

O=C(O)N1CC(Cc2ccccc2)CC1=O + chloromethane (CCl) → ethylbenzene (CCc1ccccc1) + O=C(O)N1CC(Cl)CC1=O; broken C-C in O=C(O)N1CC(Cc2ccccc2)CC1=O 76.8, C-Cl in chloromethane (CCl) 83.6; formed C-C in ethylbenzene (CCc1ccccc1) 77.5, C-Cl in O=C(O)N1CC(Cl)CC1=O 81.2; ΔH 160.4 - 158.7 = 1.7 kcal/mol